A distorted molecule: calculated positions (Å) and forces (eV/Å, ±0.009); atoms in the order of the SMILES, hydrogens last

**CS(=O)(=O)C(O)(O)COC(F)(F)F**

Energy above the relaxed shape: 0.856 eV

atom x y z Fx Fy Fz
C1 -1.102 2.029 0.466 -0.004 -3.173 0.347
S2 -0.758 0.444 1.424 -1.482 1.982 1.149
O3 -0.489 0.883 2.810 0.148 -0.724 -1.716
O4 -1.801 -0.539 1.231 0.804 0.459 -0.265
C5 0.852 -0.158 0.808 -0.803 1.446 -1.697
O6 1.534 1.062 0.383 -0.764 -1.625 0.663
O7 1.432 -0.787 1.823 0.706 -0.071 2.712
C8 0.653 -1.110 -0.385 -2.616 -1.535 3.584
O9 0.109 -0.378 -1.412 -1.129 0.591 -1.186
C10 -0.343 -1.140 -2.428 0.077 -0.201 -0.560
F11 0.663 -1.874 -2.892 0.237 -0.396 -0.375
F12 -1.328 -1.983 -2.129 0.098 0.091 0.582
F13 -0.796 -0.380 -3.403 0.202 0.482 0.149
H14 -1.229 1.746 -0.578 0.321 0.232 0.088
H15 -2.044 2.267 0.895 -0.644 0.714 0.407
H16 -0.265 2.620 0.723 0.469 0.929 -0.047
H17 2.426 0.745 0.491 0.886 0.443 -0.105
H18 1.220 -0.326 2.719 0.207 -0.740 -2.178
H19 1.550 -1.582 -0.602 1.866 -0.664 -0.711
H20 -0.093 -1.957 -0.002 1.419 1.759 -0.838

Bond to hydrogen, length, relaxed length, force on H away from its neighbour:
C1–H14 1.089 1.086 -0.182
C1–H15 1.062 1.088 0.896
C1–H16 1.056 1.084 0.880
O6–H17 0.953 0.963 0.670
O7–H18 1.030 0.971 -2.269
C8–H19 1.037 1.091 2.066
C8–H20 1.192 1.087 -2.407